## Conformers of NC(=O)[C@]1(Br)CC[C@@H]2[C@@H](C1)NCN2C(=O)O, calculated (isolated molecules, atoms numbered as in the SMILES, hydrogens last, from a machine-learned potential, ±0.004 eV)

conformer	shape	energy above the lowest (eV)
1	H17-N1-C2-O3 2°; N1-C2-C4-Br5 13°; C12-N13-C14-O15 162°; N13-C14-O16-H30 -179°; C2 on C4 equatorial; Br5 on C4 axial; N13 on C8 equatorial; N11 on C9 equatorial	0.000
2	H17-N1-C2-O3 2°; N1-C2-C4-Br5 9°; C12-N13-C14-O15 -16°; N13-C14-O16-H30 179°; C2 on C4 equatorial; Br5 on C4 axial; N13 on C8 equatorial; N11 on C9 equatorial	0.010
3	H17-N1-C2-O3 175°; N1-C2-C4-Br5 11°; C12-N13-C14-O15 163°; N13-C14-O16-H30 -179°; C2 on C4 equatorial; Br5 on C4 axial; N13 on C8 equatorial; N11 on C9 equatorial	0.072
4	H17-N1-C2-O3 180°; N1-C2-C4-Br5 4°; C12-N13-C14-O15 -16°; N13-C14-O16-H30 179°; C2 on C4 equatorial; Br5 on C4 axial; N13 on C8 equatorial; N11 on C9 equatorial	0.080